# Computed conformers (isolated molecules, atoms numbered as in the SMILES, hydrogens last, ±0.1 kcal/mol)

## CCC(=O)/N=C\CF

conformer,shape,ΔE (kcal/mol)
1,C1-C2-C3-O4 -7°; C2-C3-N5-C6 -134°; N5-C6-C7-F8 155°,0.00
2,C1-C2-C3-O4 -123°; C2-C3-N5-C6 -132°; N5-C6-C7-F8 156°,0.74
3,C1-C2-C3-O4 -96°; C2-C3-N5-C6 135°; N5-C6-C7-F8 -156°,0.94

## C=C[C@](O)(CC(N)=O)OC

conformer,shape,ΔE (kcal/mol)
1,C1-C2-C3-O4 9°; C2-C3-O4-H14 -161°; C2-C3-C5-C6 -178°; C3-C5-C6-N7 128°; C5-C6-N7-H17 -173°; hydrogen bond O4-H···O8 1.87 Å,0.00
2,C1-C2-C3-O4 -147°; C2-C3-O4-H14 -160°; C2-C3-C5-C6 178°; C3-C5-C6-N7 130°; C5-C6-N7-H17 -174°; hydrogen bond O4-H···O8 1.86 Å,0.87
3,C1-C2-C3-O4 7°; C2-C3-O4-H14 -87°; C2-C3-C5-C6 67°; C3-C5-C6-N7 -136°; C5-C6-N7-H17 4°; hydrogen bond O4-H···O8 1.84 Å,2.33
4,C1-C2-C3-O4 7°; C2-C3-O4-H14 -172°; C2-C3-C5-C6 171°; C3-C5-C6-N7 28°; C5-C6-N7-H17 170°; hydrogen bond N7-H···O9 2.04 Å,2.61
5,C1-C2-C3-O4 -120°; C2-C3-O4-H14 52°; C2-C3-C5-C6 48°; C3-C5-C6-N7 59°; C5-C6-N7-H17 -175°; hydrogen bond N7-H···O4 2.12 Å,4.17

## O=C(O)n1nnnc1/C=N/O

conformer,shape,ΔE (kcal/mol)
1,O1-C2-O3-H12 180°; O1-C2-N4-N5 -180°; N7-C8-C9-N10 2°; C9-N10-O11-H14 -180°; hydrogen bond O3-H···N5 2.01 Å,0.00
2,O1-C2-O3-H12 180°; O1-C2-N4-N5 1°; N7-C8-C9-N10 179°; C9-N10-O11-H14 179°; hydrogen bond O3-H···N10 1.67 Å,1.49
3,O1-C2-O3-H12 175°; O1-C2-N4-N5 -166°; N7-C8-C9-N10 -147°; C9-N10-O11-H14 178°; hydrogen bond O3-H···N5 1.99 Å,1.72
4,O1-C2-O3-H12 0°; O1-C2-N4-N5 179°; N7-C8-C9-N10 -1°; C9-N10-O11-H14 -180°,2.13
5,O1-C2-O3-H12 -3°; O1-C2-N4-N5 146°; N7-C8-C9-N10 148°; C9-N10-O11-H14 -180°,3.03